Calculated positions (Å) and forces (eV/Å, ±0.009), one bond to hydrogen stretched or pressed. Atoms in the order of the SMILES, hydrogens last

molecule	bond	relaxed length (Å)	length (Å)	force on H, away from its neighbour (eV/Å)	energy above the relaxed shape (eV)
C=C/C=C/C(=O)c1ccc(C(F)(F)F)cc1	C1–H17	1.080	0.993	3.928	0.156
CC(=O)N(C(=O)O)[Si](C)(C)C	C1–H14	1.087	1.304	-4.052	0.540
Fc1ccc(/C=C\C=C\[SiH3])cc1	C7–H16	1.085	1.193	-2.734	0.165
SCc1cccc(Cc2ccccc2)c1	C12–H26	1.081	1.405	-4.765	1.040
C=C(C)CSSCc1ccncc1	C9–H23	1.081	1.298	-4.161	0.550
COC[C@@H]1C=CCC[C@@H]1[C@@H]1CO1	C7–H22	1.092	1.202	-2.594	0.159
C=C=CCC(=O)O	O7–H13	0.965	0.888	5.061	0.178

## C=C/C=C/C(=O)c1ccc(C(F)(F)F)cc1

atom	x (Å)	y (Å)	z (Å)	Fx (eV/Å)	Fy (eV/Å)	Fz (eV/Å)
C1	-0.095	3.288	4.582	-2.350	-1.931	-2.253
C2	0.356	2.666	3.485	-0.088	-0.051	-0.045
C3	-0.510	1.916	2.599	0.014	0.021	0.017
C4	-0.080	1.272	1.502	-0.008	-0.017	-0.016
C5	-1.033	0.538	0.641	-0.002	-0.012	-0.005
O6	-2.237	0.616	0.813	-0.005	0.006	0.000
C7	-0.495	-0.308	-0.472	0.005	0.002	-0.004
C8	0.829	-0.742	-0.512	0.007	0.008	0.019
C9	1.272	-1.548	-1.554	0.024	-0.009	-0.015
C10	0.391	-1.907	-2.565	-0.023	-0.002	-0.007
C11	0.854	-2.804	-3.677	0.013	0.022	0.005
F12	0.605	-4.092	-3.404	0.004	-0.007	0.006
F13	2.169	-2.697	-3.891	-0.012	-0.012	0.002
F14	0.237	-2.525	-4.829	-0.004	0.003	-0.012
C15	-0.935	-1.480	-2.535	0.038	0.002	0.027
C16	-1.374	-0.690	-1.487	-0.007	0.009	0.004
H17	0.516	3.796	5.178	2.417	2.012	2.353
H18	-1.142	3.252	4.849	-0.015	-0.037	-0.053
H19	1.408	2.710	3.231	0.014	0.006	0.004
H20	-1.568	1.872	2.837	0.011	-0.003	-0.001
H21	0.967	1.300	1.231	0.005	0.001	0.000
H22	1.521	-0.475	0.273	-0.005	-0.004	-0.008
H23	2.297	-1.888	-1.584	-0.009	0.001	0.003
H24	-1.610	-1.762	-3.329	-0.020	-0.007	-0.021
H25	-2.398	-0.351	-1.435	-0.001	-0.004	-0.001

## CC(=O)N(C(=O)O)[Si](C)(C)C

atom	x (Å)	y (Å)	z (Å)	Fx (eV/Å)	Fy (eV/Å)	Fz (eV/Å)
C1	-1.884	0.676	1.588	1.048	2.968	-1.444
C2	-1.904	-0.444	0.590	0.147	0.172	-0.204
O3	-2.889	-1.177	0.547	-0.020	0.038	0.073
N4	-0.832	-0.589	-0.274	-0.035	-0.034	0.036
C5	-0.946	-1.425	-1.426	0.013	-0.008	-0.012
O6	-0.085	-1.358	-2.268	-0.006	-0.001	0.008
O7	-1.986	-2.222	-1.518	-0.019	-0.002	0.020
Si8	0.825	0.174	-0.236	0.006	0.026	0.013
C9	2.102	-1.165	-0.421	-0.020	-0.016	0.020
C10	0.904	1.514	-1.515	0.020	-0.007	-0.014
C11	1.164	0.928	1.440	0.028	0.022	0.010
H12	-2.894	0.783	1.968	0.004	0.161	-0.070
H13	-1.218	0.441	2.415	0.082	0.175	-0.079
H14	-1.488	1.793	1.045	-1.280	-3.460	1.676
H15	-2.558	-2.057	-0.725	0.007	-0.015	-0.028
H16	2.265	-1.438	-1.458	0.001	-0.004	-0.017
H17	1.796	-2.063	0.120	0.007	0.014	-0.009
H18	3.043	-0.826	0.015	0.007	0.005	0.004
H19	0.744	1.113	-2.514	-0.003	0.001	0.007
H20	0.156	2.284	-1.324	-0.013	0.007	0.002
H21	1.884	1.993	-1.487	-0.007	-0.003	0.005
H22	2.221	1.203	1.416	0.010	-0.011	0.000
H23	1.042	0.218	2.258	0.002	-0.007	0.009
H24	0.602	1.830	1.672	0.021	-0.023	-0.007

## Fc1ccc(/C=C\C=C\[SiH3])cc1

atom	x (Å)	y (Å)	z (Å)	Fx (eV/Å)	Fy (eV/Å)	Fz (eV/Å)
F1	1.414	-2.053	-4.053	0.002	-0.008	-0.011
C2	0.698	-1.768	-2.954	-0.001	0.015	0.008
C3	0.178	-2.808	-2.205	-0.024	-0.009	0.019
C4	-0.564	-2.500	-1.072	0.017	0.008	-0.023
C5	-0.769	-1.174	-0.675	0.025	-0.001	-0.005
C6	-1.553	-0.903	0.538	-0.096	-0.020	0.080
C7	-1.324	0.053	1.458	-1.596	0.217	1.916
C8	-0.192	0.963	1.496	-0.103	0.044	0.154
C9	-0.074	1.969	2.386	0.013	-0.023	-0.044
Si10	1.401	3.087	2.435	-0.005	0.000	0.005
C11	-0.246	-0.154	-1.476	-0.010	0.004	-0.001
C12	0.492	-0.443	-2.617	0.004	-0.017	0.003
H13	0.350	-3.829	-2.511	0.001	0.014	0.002
H14	-0.981	-3.302	-0.478	0.000	-0.003	0.011
H15	-2.394	-1.566	0.706	0.000	-0.005	-0.009
H16	-2.094	0.146	2.365	1.766	-0.207	-2.077
H17	0.606	0.790	0.783	0.001	-0.018	-0.015
H18	-0.891	2.112	3.090	-0.002	-0.010	-0.003
H19	2.089	3.001	3.739	0.001	0.002	0.000
H20	2.329	2.680	1.362	0.004	0.001	-0.001
H21	1.001	4.494	2.229	0.002	0.004	0.001
H22	-0.443	0.877	-1.221	0.001	0.007	-0.003
H23	0.893	0.338	-3.244	0.001	0.006	-0.005

## SCc1cccc(Cc2ccccc2)c1

atom	x (Å)	y (Å)	z (Å)	Fx (eV/Å)	Fy (eV/Å)	Fz (eV/Å)
S1	3.019	0.507	2.747	-0.005	0.001	-0.002
C2	1.467	-0.360	3.150	0.010	-0.006	0.001
C3	0.274	0.229	2.463	-0.012	0.003	-0.004
C4	-0.350	1.373	2.965	0.015	0.006	0.033
C5	-1.435	1.922	2.300	-0.014	0.018	-0.012
C6	-1.904	1.341	1.123	0.007	-0.028	-0.019
C7	-1.294	0.202	0.607	-0.023	0.029	0.002
C8	-1.779	-0.435	-0.674	-0.011	0.010	0.016
C9	-0.692	-0.541	-1.715	0.003	0.049	0.000
C10	-0.054	0.611	-2.183	-0.032	-0.172	0.011
C11	0.957	0.526	-3.131	0.275	0.123	-0.239
C12	1.351	-0.715	-3.623	2.988	-0.249	-2.785
C13	0.726	-1.866	-3.163	0.259	-0.166	-0.247
C14	-0.290	-1.776	-2.214	-0.013	0.075	0.023
C15	-0.206	-0.343	1.290	0.035	-0.035	-0.005
H16	2.902	0.389	1.419	-0.001	0.001	0.003
H17	1.380	-0.270	4.232	-0.001	0.000	0.000
H18	1.574	-1.415	2.907	0.004	-0.002	-0.003
H19	0.025	1.833	3.870	-0.004	-0.008	-0.014
H20	-1.917	2.807	2.691	0.004	-0.005	0.003
H21	-2.748	1.776	0.605	-0.004	0.002	0.000
H22	-2.611	0.152	-1.067	0.007	-0.008	-0.001
H23	-2.168	-1.433	-0.463	0.002	0.004	-0.001
H24	-0.348	1.576	-1.792	0.012	0.032	-0.006
H25	1.439	1.427	-3.484	-0.015	-0.012	0.013
H26	2.378	-0.801	-4.578	-3.483	0.291	3.239
H27	1.028	-2.834	-3.538	-0.015	0.014	0.012
H28	-0.774	-2.677	-1.857	0.026	0.014	-0.028
H29	0.284	-1.225	0.890	-0.012	0.019	0.009

## C=C(C)CSSCc1ccncc1

atom	x (Å)	y (Å)	z (Å)	Fx (eV/Å)	Fy (eV/Å)	Fz (eV/Å)
C1	-2.272	0.894	-0.248	0.039	0.006	-0.016
C2	-2.118	-0.267	-0.887	-0.029	-0.003	0.003
C3	-3.273	-1.143	-1.268	0.044	0.001	-0.002
C4	-0.751	-0.751	-1.243	0.005	0.011	-0.014
S5	-0.255	-2.270	-0.344	0.010	-0.012	0.002
S6	-0.328	-1.742	1.611	0.002	0.003	0.000
C7	1.370	-1.154	1.946	0.001	-0.020	0.001
C8	1.732	0.043	1.131	-0.119	-0.022	0.194
C9	1.217	1.305	1.423	-2.233	0.490	2.922
C10	1.533	2.372	0.596	-0.129	0.146	0.137
N11	2.310	2.269	-0.490	-0.018	-0.067	0.042
C12	2.805	1.060	-0.758	0.040	-0.020	-0.031
C13	2.553	-0.070	0.014	-0.026	0.056	-0.006
H14	-3.253	1.262	0.019	-0.024	0.004	0.003
H15	-1.417	1.504	0.015	-0.005	-0.007	0.010
H16	-3.282	-1.318	-2.346	-0.009	-0.001	-0.008
H17	-4.218	-0.689	-0.983	-0.020	0.005	0.008
H18	-3.192	-2.118	-0.786	0.000	-0.006	0.004
H19	0.004	0.016	-1.085	-0.011	-0.007	0.000
H20	-0.706	-1.077	-2.287	0.000	0.007	0.011
H21	2.062	-1.975	1.775	-0.007	-0.004	-0.007
H22	1.356	-0.920	3.012	0.005	0.015	-0.007
H23	0.435	1.480	2.444	2.502	-0.576	-3.274
H24	1.144	3.360	0.806	0.003	-0.004	-0.003
H25	3.435	0.988	-1.636	-0.014	0.005	0.016
H26	2.978	-1.026	-0.262	-0.007	0.004	0.012

## COC[C@@H]1C=CCC[C@@H]1[C@@H]1CO1

atom	x (Å)	y (Å)	z (Å)	Fx (eV/Å)	Fy (eV/Å)	Fz (eV/Å)
C1	3.348	-1.030	0.712	0.010	0.005	-0.023
O2	2.365	-0.128	0.260	0.004	-0.007	0.004
C3	1.258	-0.093	1.132	-0.002	0.028	0.015
C4	0.221	0.864	0.571	0.024	0.021	0.022
C5	-0.933	0.991	1.530	0.018	0.000	-0.002
C6	-2.205	1.116	1.146	-0.074	0.080	-0.040
C7	-2.629	1.161	-0.293	-1.494	1.710	-0.274
C8	-1.440	1.357	-1.229	-0.054	0.087	-0.021
C9	-0.257	0.471	-0.832	-0.039	-0.003	0.027
C10	-0.641	-0.982	-0.911	0.021	-0.038	-0.030
C11	0.257	-1.979	-1.488	-0.012	-0.005	0.014
O12	-0.860	-1.485	-2.235	-0.007	0.012	0.020
H13	2.953	-2.049	0.763	-0.001	-0.002	-0.001
H14	3.717	-0.749	1.703	0.001	0.002	0.007
H15	4.170	-0.999	0.002	-0.011	-0.004	0.010
H16	0.835	-1.099	1.246	-0.004	-0.015	-0.002
H17	1.575	0.246	2.127	-0.002	-0.004	-0.008
H18	0.714	1.839	0.488	-0.005	-0.012	-0.001
H19	-0.698	0.986	2.590	-0.009	-0.005	-0.021
H20	-2.979	1.192	1.901	-0.010	-0.012	0.004
H21	-3.161	0.238	-0.542	-0.074	0.084	-0.011
H22	-3.427	2.046	-0.449	1.708	-1.923	0.337
H23	-1.728	1.143	-2.257	-0.005	-0.002	-0.003
H24	-1.118	2.400	-1.187	0.006	-0.009	-0.003
H25	0.561	0.626	-1.536	0.002	0.004	-0.009
H26	-1.377	-1.330	-0.192	0.000	0.001	0.001
H27	1.226	-1.655	-1.845	0.002	0.002	-0.002
H28	0.176	-3.017	-1.186	0.004	0.006	-0.007

## C=C=CCC(=O)O

atom	x (Å)	y (Å)	z (Å)	Fx (eV/Å)	Fy (eV/Å)	Fz (eV/Å)
C1	-1.910	1.758	1.350	0.008	-0.031	-0.046
C2	-1.395	0.833	0.582	-0.023	0.046	0.036
C3	-0.870	-0.087	-0.183	0.004	-0.005	0.000
C4	0.539	-0.014	-0.692	-0.013	-0.039	-0.024
C5	1.288	-1.304	-0.482	-0.140	0.179	-0.011
O6	0.806	-2.360	-0.175	0.050	-0.014	-0.005
O7	2.608	-1.142	-0.712	-2.138	4.360	-0.621
H8	-1.841	1.687	2.426	-0.002	0.000	0.015
H9	-2.424	2.611	0.928	0.009	-0.007	0.003
H10	-1.457	-0.951	-0.464	-0.003	0.002	-0.002
H11	1.092	0.798	-0.226	0.010	0.010	0.008
H12	0.554	0.177	-1.769	0.001	-0.005	0.014
H13	2.979	-1.940	-0.596	2.238	-4.497	0.632